Enthalpies of isomers, calculated (isolated molecules, 298.15 K):

**C16H13NO (±1.2 kJ/mol)**

| isomer | relative enthalpy (kJ/mol) |
| --- | --- |
| N#Cc1ccc(/C=C/COc2ccccc2)cc1 | 0 |
| N#Cc1ccc(/C=C\COc2ccccc2)cc1 | 7 |

**C17H24 (±1.1 kJ/mol)**

| isomer | relative enthalpy (kJ/mol) |
| --- | --- |
| Cc1ccc([C@H]2C=CCC[C@@H]2C(C)(C)C)cc1 | 0 |
| Cc1ccc([C@H]2C=CCC[C@H]2C(C)(C)C)cc1 | 2 |

**C8H12O4 (±0.9 kJ/mol)**

| isomer | relative enthalpy (kJ/mol) |
| --- | --- |
| CC(=O)O[C@H]1C[C@H](O)CCC1=O | 0 |
| CC(=O)O[C@H]1C[C@@H](O)CCC1=O | 3 |

**C14H19N5O5 (±1.4 kJ/mol)**

| isomer | relative enthalpy (kJ/mol) |
| --- | --- |
| COC(=O)[C@H]1[C@H](COC(=O)Oc2ncn[nH]2)CCCCCN1C#N | 0 |
| COC(=O)[C@H]1[C@@H](COC(=O)Oc2ncn[nH]2)CCCCCN1C#N | 2 |

**C7H16N2O (±0.8 kJ/mol)**

| isomer | relative enthalpy (kJ/mol) |
| --- | --- |
| CN(C)[C@H]1C[C@H](CN)CO1 | 0 |
| CN(C)[C@H]1C[C@@H](CN)CO1 | 1 |

**C8H15N (±1.7 kJ/mol)**

| isomer | relative enthalpy (kJ/mol) |
| --- | --- |
| CC[C@H]1C=CCC[C@@H]1N | 0 |
| C[C@H]1CCC=C[C@@H]1CN | 4 |
| CN(C)[C@H]1C=CCCC1 | 57 |
| CN(C)[C@H]1CC=CCC1 | 58 |
| CC(C)(C)C1=C[C@H](N)C1 | 89 |
| CC(C)C1=C[C@H](CN)C1 | 106 |
| CC[C@H]1C=C(N(C)C)C1 | 129 |
| CC(C)C1=C[C@H]1N(C)C | 235 |

**C8H12O4S (±2 kJ/mol)**

| isomer | relative enthalpy (kJ/mol) |
| --- | --- |
| CC(=O)[C@H]1CC[C@H](S(C)(=O)=O)C1=O | 0 |
| CS(=O)(=O)[C@H]1CCC(=O)[C@H](C=O)C1 | 23 |
| CC(=O)O[C@H]1CC[C@@H]([S@@](C)=O)C1=O | 26 |
| COC(=O)[C@H]1CC[C@H]([S@@](C)=O)C1=O | 37 |
| CS(=O)(=O)[C@H]1CC[C@H]([C@H]2CO2)C1=O | 123 |
| C[S@](=O)COCOCc1ccco1 | 215 |

**C13H22N2O2S (±1.2 kJ/mol)**

| isomer | relative enthalpy (kJ/mol) |
| --- | --- |
| CS(=O)(=O)c1c[nH]c(CCC[C@H]2CC[C@H](N)C2)c1 | 0 |
| CS(=O)(=O)c1c[nH]c(CCC[C@H]2CC[C@@H](N)C2)c1 | 3 |